# Calculated bond dissociation enthalpies (isolated molecules, 298.15 K, ±2 kJ/mol)

## O=Cc1nc(S)c[nH]1

{"bond": "C-H", "radicals_formed": "O=Cc1nc(S)[c][nH]1 + [H]", "bond_dissociation_enthalpy_kj_per_mol": 507}
{"bond": "C-C", "radicals_formed": "[CH]=O + Sc1c[nH][c]n1", "bond_dissociation_enthalpy_kj_per_mol": 441}
{"bond": "C-H", "radicals_formed": "O=[C]c1nc(S)c[nH]1 + [H]", "bond_dissociation_enthalpy_kj_per_mol": 395}
{"bond": "N-H", "radicals_formed": "O=CC1=NC(S)=C[N]1 + [H]", "bond_dissociation_enthalpy_kj_per_mol": 391}
{"bond": "C-S", "radicals_formed": "O=Cc1n[c]c[nH]1 + [SH]", "bond_dissociation_enthalpy_kj_per_mol": 385}
{"bond": "S-H", "radicals_formed": "O=Cc1nc([S])c[nH]1 + [H]", "bond_dissociation_enthalpy_kj_per_mol": 331}

## O=Cc1ncc[nH]1

{"bond": "C-H", "radicals_formed": "O=Cc1nc[c][nH]1 + [H]", "bond_dissociation_enthalpy_kj_per_mol": 504}
{"bond": "C-H", "radicals_formed": "O=Cc1n[c]c[nH]1 + [H]", "bond_dissociation_enthalpy_kj_per_mol": 492}
{"bond": "C-C", "radicals_formed": "[CH]=O + [c]1ncc[nH]1", "bond_dissociation_enthalpy_kj_per_mol": 443}
{"bond": "N-H", "radicals_formed": "O=CC1=NC=C[N]1 + [H]", "bond_dissociation_enthalpy_kj_per_mol": 427}
{"bond": "C-H", "radicals_formed": "O=[C]c1ncc[nH]1 + [H]", "bond_dissociation_enthalpy_kj_per_mol": 394}

## O=[N+]([O-])c1c[nH]c(Br)n1

{"bond": "C-H", "radicals_formed": "O=[N+]([O-])c1[c][nH]c(Br)n1 + [H]", "bond_dissociation_enthalpy_kj_per_mol": 515}
{"bond": "N-H", "radicals_formed": "O=[N+]([O-])C1=C[N]C(Br)=N1 + [H]", "bond_dissociation_enthalpy_kj_per_mol": 405}
{"bond": "C-Br", "radicals_formed": "O=[N+]([O-])c1c[nH][c]n1 + [Br]", "bond_dissociation_enthalpy_kj_per_mol": 351}
{"bond": "C-N", "radicals_formed": "O=[N+][O-] + Brc1n[c]c[nH]1", "bond_dissociation_enthalpy_kj_per_mol": 314}

## O=[N+]([O-])c1c[nH]c(C2CC2)n1

{"bond": "C-H", "radicals_formed": "O=[N+]([O-])c1[c][nH]c(C2CC2)n1 + [H]", "bond_dissociation_enthalpy_kj_per_mol": 514}
{"bond": "C-C", "radicals_formed": "O=[N+]([O-])c1c[nH][c]n1 + [CH]1CC1", "bond_dissociation_enthalpy_kj_per_mol": 510}
{"bond": "C-H", "radicals_formed": "O=[N+]([O-])c1c[nH]c(C2[CH]C2)n1 + [H]", "bond_dissociation_enthalpy_kj_per_mol": 457}
{"bond": "C-H", "radicals_formed": "O=[N+]([O-])c1c[nH]c([C]2CC2)n1 + [H]", "bond_dissociation_enthalpy_kj_per_mol": 422}
{"bond": "N-H", "radicals_formed": "O=[N+]([O-])C1=C[N]C(C2CC2)=N1 + [H]", "bond_dissociation_enthalpy_kj_per_mol": 393}
{"bond": "C-N", "radicals_formed": "O=[N+][O-] + [c]1c[nH]c(C2CC2)n1", "bond_dissociation_enthalpy_kj_per_mol": 322}